# Reaction enthalpies from bond strengths, computed (gas phase, 298.15 K, bond dissociation enthalpies in kcal/mol, machine-learned potential, ±0.5 kcal/mol)

CCC(O)c1ccc(N)cc1 + hydrogen sulfide, S → Nc1ccc(S)cc1 + 1-propanol, CCCO
Broken: C-C in CCC(O)c1ccc(N)cc1 100.9, S-H in hydrogen sulfide, S 90.9
Formed: C-S in Nc1ccc(S)cc1 88.4, C-H in 1-propanol, CCCO 95.1
ΔH = 191.8 - 183.5 = 8.3 kcal/mol

CCCC(O)COC + hydrogen sulfide, S → CCCC(O)S + dimethyl ether, COC
Broken: C-C in CCCC(O)COC 85.5, S-H in hydrogen sulfide, S 90.9
Formed: C-S in CCCC(O)S 73.2, C-H in dimethyl ether, COC 96.1
ΔH = 176.4 - 169.3 = 7.1 kcal/mol